Conformers (computed, gas phase, atoms numbered as in the SMILES, hydrogens last, machine-learned potential, ±0.4 kJ/mol)

N#Cc1ccc(CSSCc2ccncc2)cc1

conformer: shape, ΔE (kJ/mol)
- 1: C5-C6-C7-S8 72°; C6-C7-S8-S9 59°; C7-S8-S9-C10 91°; S8-S9-C10-C11 -63°; S9-C10-C11-C12 102°, 0.00
- 2: C5-C6-C7-S8 -64°; C6-C7-S8-S9 -54°; C7-S8-S9-C10 -92°; S8-S9-C10-C11 64°; S9-C10-C11-C12 -102°, 0.04
- 3: C5-C6-C7-S8 -119°; C6-C7-S8-S9 46°; C7-S8-S9-C10 90°; S8-S9-C10-C11 -71°; S9-C10-C11-C12 -78°, 0.68
- 4: C5-C6-C7-S8 -108°; C6-C7-S8-S9 177°; C7-S8-S9-C10 -93°; S8-S9-C10-C11 55°; S9-C10-C11-C12 -100°, 1.18
- 5: C5-C6-C7-S8 -76°; C6-C7-S8-S9 -62°; C7-S8-S9-C10 92°; S8-S9-C10-C11 57°; S9-C10-C11-C12 67°, 1.22

O=C(COC(F)(F)F)NCc1cccs1

- 1: O1-C2-C3-O4 177°; C2-C3-O4-C5 176°; C3-O4-C5-F6 59°; O1-C2-N9-C10 -6°; C2-N9-C10-C11 -83°, 0.00
- 2: O1-C2-C3-O4 176°; C2-C3-O4-C5 173°; C3-O4-C5-F6 -62°; O1-C2-N9-C10 -1°; C2-N9-C10-C11 -146°, 1.29
- 3: O1-C2-C3-O4 -172°; C2-C3-O4-C5 104°; C3-O4-C5-F6 -56°; O1-C2-N9-C10 8°; C2-N9-C10-C11 83°, 1.97
- 4: O1-C2-C3-O4 -177°; C2-C3-O4-C5 108°; C3-O4-C5-F6 -175°; O1-C2-N9-C10 -5°; C2-N9-C10-C11 -82°, 2.03
- 5: O1-C2-C3-O4 -175°; C2-C3-O4-C5 -172°; C3-O4-C5-F6 -59°; O1-C2-N9-C10 3°; C2-N9-C10-C11 118°, 4.20

OB(O)[C@H]1C=CCCC1

- 1: H10-O1-B2-O3 179°; O1-B2-O3-H11 -1°; O1-B2-C4-C5 -16°, 0.00
- 2: H10-O1-B2-O3 179°; O1-B2-O3-H11 -179°; O1-B2-C4-C5 153°, 12.50
- 3: H10-O1-B2-O3 0°; O1-B2-O3-H11 0°; O1-B2-C4-C5 -144°, 18.41

CC(=O)[C@H]1CCC[C@H]1C1CC1

- 1: C1-C2-C4-C5 149°; C7-C8-C9-C10 -88°, 0.00
- 2: C1-C2-C4-C5 99°; C7-C8-C9-C10 -88°, 2.82
- 3: C1-C2-C4-C5 147°; C7-C8-C9-C10 39°, 3.88
- 4: C1-C2-C4-C5 -19°; C7-C8-C9-C10 -88°, 5.59
- 5: C1-C2-C4-C5 -47°; C7-C8-C9-C10 -89°, 8.56

CC(=O)[C@H]1CCC[C@@H]1C1CC1

- 1: C1-C2-C4-C5 133°; C7-C8-C9-C10 157°, 0.00
- 2: C1-C2-C4-C5 100°; C7-C8-C9-C10 157°, 1.74
- 3: C1-C2-C4-C5 79°; C7-C8-C9-C10 27°, 6.24
- 4: C1-C2-C4-C5 87°; C7-C8-C9-C10 -80°, 6.67
- 5: C1-C2-C4-C5 -51°; C7-C8-C9-C10 92°, 7.95

CN(C)C(C)(C)CO

- 1: C1-N2-C4-C5 -75°; N2-C4-C7-O8 -49°; C4-C7-O8-H23 32°; hydrogen bond O8-H···N2 2.10 Å, 0.00
- 2: C1-N2-C4-C5 -47°; N2-C4-C7-O8 -179°; C4-C7-O8-H23 178°, 16.14
- 3: C1-N2-C4-C5 -48°; N2-C4-C7-O8 -180°; C4-C7-O8-H23 -79°, 16.89
- 4: C1-N2-C4-C5 73°; N2-C4-C7-O8 -62°; C4-C7-O8-H23 75°, 19.07
- 5: C1-N2-C4-C5 -53°; N2-C4-C7-O8 84°; C4-C7-O8-H23 175°, 20.67